**Conformers of CS[C@H]1CN[C@](/C=C/C(C)(C)C)(NC(C)=O)S1, computed (isolated molecules, atoms numbered as in the SMILES, hydrogens last, from a machine-learned potential, ±0.4 kJ/mol)**

conformer: shape | ΔE (kJ/mol)
1: C1-S2-C3-C4 -60°; N5-C6-C7-C8 -137°; C7-C8-C9-C10 -121°; N5-C6-N13-C14 51°; C6-N13-C14-C15 178°; hydrogen bond N5-H···O16 2.14 Å | 0.0
2: C1-S2-C3-C4 177°; N5-C6-C7-C8 -11°; C7-C8-C9-C10 -118°; N5-C6-N13-C14 -55°; C6-N13-C14-C15 -172°; hydrogen bond N5-H···O16 2.08 Å | 3.3
3: C1-S2-C3-C4 -170°; N5-C6-C7-C8 111°; C7-C8-C9-C10 1°; N5-C6-N13-C14 -172°; C6-N13-C14-C15 -179° | 3.7
4: C1-S2-C3-C4 -169°; N5-C6-C7-C8 -13°; C7-C8-C9-C10 -122°; N5-C6-N13-C14 -174°; C6-N13-C14-C15 -176° | 4.2
5: C1-S2-C3-C4 -61°; N5-C6-C7-C8 114°; C7-C8-C9-C10 -1°; N5-C6-N13-C14 54°; C6-N13-C14-C15 177°; hydrogen bond N5-H···O16 2.16 Å | 6.2